**Computed bond dissociation enthalpies (gas phase, 298.15 K, ±2 kJ/mol)**

C=CCSC=Cc1ccc(N)cc1:

{"bond": "C-C", "radicals_formed": "[CH]=C (vinyl radical) + [CH2]SC=Cc1ccc(N)cc1", "bond_dissociation_enthalpy_kj_per_mol": 392.4}
{"bond": "C-S", "radicals_formed": "[CH2]C=C (allyl radical) + Nc1ccc(C=C[S])cc1", "bond_dissociation_enthalpy_kj_per_mol": 202.5}
{"bond": "C-S", "radicals_formed": "C=CC[S] + [CH]=Cc1ccc(N)cc1", "bond_dissociation_enthalpy_kj_per_mol": 364.4}
{"bond": "C-C", "radicals_formed": "[CH]=CSCC=C + Nc1cc[c]cc1", "bond_dissociation_enthalpy_kj_per_mol": 493.7}
{"bond": "C-N", "radicals_formed": "C=CCSC=Cc1cc[c]cc1 + [NH2] (amino radical)", "bond_dissociation_enthalpy_kj_per_mol": 436.7}
{"bond": "C-H", "radicals_formed": "[CH]=CCSC=Cc1ccc(N)cc1 + [H] (hydrogen atom)", "bond_dissociation_enthalpy_kj_per_mol": 466.4}
{"bond": "C-H", "radicals_formed": "C=[C]CSC=Cc1ccc(N)cc1 + [H] (hydrogen atom)", "bond_dissociation_enthalpy_kj_per_mol": 449.4}
{"bond": "C-H", "radicals_formed": "C=C[CH]SC=Cc1ccc(N)cc1 + [H] (hydrogen atom)", "bond_dissociation_enthalpy_kj_per_mol": 342.6}
{"bond": "C-H", "radicals_formed": "C=CCS[C]=Cc1ccc(N)cc1 + [H] (hydrogen atom)", "bond_dissociation_enthalpy_kj_per_mol": 430.7}
{"bond": "C-H", "radicals_formed": "C=CCSC=[C]c1ccc(N)cc1 + [H] (hydrogen atom)", "bond_dissociation_enthalpy_kj_per_mol": 433.4}
{"bond": "C-H", "radicals_formed": "C=CCSC=Cc1[c]cc(N)cc1 + [H] (hydrogen atom)", "bond_dissociation_enthalpy_kj_per_mol": 462.3}
{"bond": "C-H", "radicals_formed": "C=CCSC=Cc1c[c]c(N)cc1 + [H] (hydrogen atom)", "bond_dissociation_enthalpy_kj_per_mol": 473.4}
{"bond": "N-H", "radicals_formed": "C=CCSC=Cc1ccc([NH])cc1 + [H] (hydrogen atom)", "bond_dissociation_enthalpy_kj_per_mol": 367.1}

CC1CCCC(C(C)(C)C)O1:

{"bond": "C-C", "radicals_formed": "[CH3] (methyl radical) + CC(C)(C)C1CCC[CH]O1", "bond_dissociation_enthalpy_kj_per_mol": 371.7}
{"bond": "C-C", "radicals_formed": "CC1CCC[CH]O1 + C[C](C)C (tert-butyl radical)", "bond_dissociation_enthalpy_kj_per_mol": 353.3}
{"bond": "C-C", "radicals_formed": "C[C](C)C1CCCC(C)O1 + [CH3] (methyl radical)", "bond_dissociation_enthalpy_kj_per_mol": 365.9}
{"bond": "C-H", "radicals_formed": "[CH2]C1CCCC(C(C)(C)C)O1 + [H] (hydrogen atom)", "bond_dissociation_enthalpy_kj_per_mol": 430.2}
{"bond": "C-H", "radicals_formed": "C[C]1CCCC(C(C)(C)C)O1 + [H] (hydrogen atom)", "bond_dissociation_enthalpy_kj_per_mol": 397.5}
{"bond": "C-H", "radicals_formed": "CC1[CH]CCC(C(C)(C)C)O1 + [H] (hydrogen atom)", "bond_dissociation_enthalpy_kj_per_mol": 421.0}
{"bond": "C-H", "radicals_formed": "CC1C[CH]CC(C(C)(C)C)O1 + [H] (hydrogen atom)", "bond_dissociation_enthalpy_kj_per_mol": 413.9}
{"bond": "C-H", "radicals_formed": "CC1CC[CH]C(C(C)(C)C)O1 + [H] (hydrogen atom)", "bond_dissociation_enthalpy_kj_per_mol": 418.5}
{"bond": "C-H", "radicals_formed": "CC1CCC[C](C(C)(C)C)O1 + [H] (hydrogen atom)", "bond_dissociation_enthalpy_kj_per_mol": 397.9}
{"bond": "C-H", "radicals_formed": "[CH2]C(C)(C)C1CCCC(C)O1 + [H] (hydrogen atom)", "bond_dissociation_enthalpy_kj_per_mol": 426.2}